**Bonds broken and formed (computed, gas phase, 298.15 K, bond dissociation enthalpies in kJ/mol, machine-learned potential, ±2 kJ/mol)**

Cc1cnc(N)[nH]1 + BrBr → Cc1cnc(Br)[nH]1 + NBr; broken C-N in Cc1cnc(N)[nH]1 458, Br-Br in BrBr 192; formed C-Br in Cc1cnc(Br)[nH]1 351, N-Br in NBr 218; ΔH 650 - 569 = 81 kJ/mol

NCc1nc(C=O)co1 + BrBr → NCc1nc(Br)co1 + O=CBr; broken C-C in NCc1nc(C=O)co1 437, Br-Br in BrBr 192; formed C-Br in NCc1nc(Br)co1 357, C-Br in O=CBr 283; ΔH 629 - 640 = -11 kJ/mol

CP(C)C1CCOC1=O + Br → O=C1OCCC1Br + CPC; broken C-P in CP(C)C1CCOC1=O 288, Br-H in Br 365; formed C-Br in O=C1OCCC1Br 262, P-H in CPC 335; ΔH 653 - 597 = 56 kJ/mol

C#CCC(C=C)C(=O)O + N → NC(=O)O + C#CCCC=C; broken C-C in C#CCC(C=C)C(=O)O 323, N-H in N 449; formed C-N in NC(=O)O 435, C-H in C#CCCC=C 361; ΔH 772 - 796 = -24 kJ/mol